Computed geometry (gas phase, Å, at the energy minimum):

31
C10H18N2O
C -1.813 0.057 0.351
C -1.502 -0.281 -2.794
H -2.624 -0.462 -0.157
H 0.171 -1.194 -3.855
H -0.507 -1.670 0.411
H -0.201 2.360 0.634
C 1.368 -0.875 2.437
C -0.904 -0.919 1.101
H -1.477 -1.456 1.858
H 2.840 0.555 3.253
N 2.195 1.152 1.329
N -0.636 0.096 -1.819
H 1.900 1.975 1.842
H -1.341 -2.119 -3.845
C -0.914 -1.120 -3.903
H -1.206 -0.687 -4.856
C 0.244 -0.141 1.716
H 1.134 -1.107 3.474
H 0.326 -0.179 -1.897
H -1.758 1.644 -1.083
H 1.399 -0.136 -0.069
H 1.581 -1.816 1.926
C 1.024 0.612 0.645
O -2.682 0.027 -2.772
C 2.574 0.098 2.302
C 0.154 1.613 -0.082
H 0.708 2.138 -0.861
H -0.173 0.618 2.392
H 3.454 -0.429 1.936
H -2.272 0.740 1.072
C -1.063 0.905 -0.685

Structure: CC(=O)N[C@H]1CC[C@H]2CCN[C@@H]2C1

31
C10H18N2O
C 0.250 -0.819 0.790
H 4.220 -1.965 -1.503
H 4.402 -0.772 -2.801
N -1.900 -0.792 2.097
H -3.275 0.616 2.950
C -0.978 -0.058 1.240
H 0.904 -1.063 1.630
C 3.278 -0.028 -1.162
C 0.123 0.483 -1.387
H -1.771 1.461 -1.761
H 2.119 -1.672 -0.813
H -4.021 0.724 0.187
H -4.010 -0.724 2.073
H 1.384 0.935 0.280
C -3.116 0.817 0.783
H -2.985 1.873 1.026
H -0.870 2.138 -0.413
C -1.872 0.301 0.067
N 2.181 -0.677 -0.690
H -2.120 -0.640 -0.436
C -1.141 1.201 -0.909
H -0.163 -0.405 -1.960
H 0.714 1.122 -2.044
C -3.170 -0.031 2.076
H -0.069 -1.760 0.329
H -0.646 0.887 1.705
C 1.010 0.039 -0.220
O 3.378 1.187 -1.140
H 5.321 -0.583 -1.314
C 4.368 -0.909 -1.722
H -1.547 -0.887 3.039

Structure: CC(=O)N[C@H]1CC[C@@H]2CCN[C@H]2C1

31
C10H18N2O
H -0.556 -0.117 -1.851
H 1.297 -3.741 1.149
C -0.436 0.598 1.513
C -2.257 3.714 -1.700
H -1.451 0.262 1.756
H 0.531 -0.703 2.944
O -0.262 2.517 -2.248
C 0.245 -1.510 -0.412
H 2.483 -3.235 -0.746
H -1.696 -0.636 -0.612
H 1.796 -1.233 -1.746
C -0.358 0.907 0.027
H -0.139 -2.422 -0.897
H -2.880 3.367 -2.522
H 3.414 -2.013 0.124
C 1.587 -2.692 1.162
C 0.571 -0.486 1.875
H 0.644 1.256 -0.222
H -0.546 -2.282 1.456
H -2.883 3.890 -0.828
C -1.173 2.691 -1.456
H -2.091 2.116 0.272
C -0.656 -0.346 -0.789
H -0.244 1.503 2.091
H 2.156 -2.520 2.075
H -1.789 4.645 -2.006
N 1.645 -1.269 -0.747
C 2.403 -2.349 -0.107
H 1.575 -0.113 1.660
C 0.352 -1.780 1.091
N -1.281 1.980 -0.306

Structure: CC(=O)N[C@H]1CC[C@@H]2CCN[C@@H]2C1

33
C12H11F3N2O3S2
H -3.911 3.062 1.440
F -0.114 1.347 -4.197
C -2.408 0.933 -0.391
S -0.966 -0.708 1.408
C 1.097 0.886 -4.505
H -2.567 1.500 2.883
N -3.346 2.324 1.065
C 1.953 -0.693 -0.331
H 0.794 0.741 1.950
H 2.586 -2.660 3.208
C 1.853 -1.162 1.103
O 2.021 1.210 -3.564
F 1.481 1.438 -5.637
H 0.834 -2.395 3.326
C 1.622 -2.902 2.762
F 0.991 -0.426 -4.676
C 1.811 0.678 -2.308
H 0.272 1.977 -1.527
H -3.762 2.587 -1.015
C -3.236 2.018 -0.270
H 2.684 -0.814 1.720
C 0.927 1.136 -1.370
H 1.474 -3.976 2.848
O -1.124 -1.785 0.471
H -2.128 0.427 -1.297
C -2.013 0.582 0.932
S 2.766 -0.701 -1.833
C -2.610 1.459 1.809
O -1.150 -0.937 2.815
N 1.650 -2.545 1.349
C 0.667 -0.031 1.191
C 1.033 0.297 -0.231
H 0.819 -2.868 0.872

Structure: CN[C@H]1c2sc(OC(F)(F)F)cc2[C@H]1S(=O)(=O)c1cc[nH]c1